# Conformers (computed, isolated molecules, atoms numbered as in the SMILES, hydrogens last, ±0.1 kcal/mol)

## C#CC/C=C/C=C/C=C\CC=C

conformer: shape, ΔE (kcal/mol)
1: C2-C3-C4-C5 1°; C4-C5-C6-C7 -180°; C6-C7-C8-C9 -180°; C8-C9-C10-C11 -113°; C9-C10-C11-C12 -115°, 0.00
2: C2-C3-C4-C5 1°; C4-C5-C6-C7 -179°; C6-C7-C8-C9 -178°; C8-C9-C10-C11 -109°; C9-C10-C11-C12 12°, 0.05
3: C2-C3-C4-C5 -2°; C4-C5-C6-C7 178°; C6-C7-C8-C9 179°; C8-C9-C10-C11 -105°; C9-C10-C11-C12 122°, 0.49
4: C2-C3-C4-C5 -122°; C4-C5-C6-C7 -179°; C6-C7-C8-C9 -179°; C8-C9-C10-C11 -113°; C9-C10-C11-C12 -116°, 0.62
5: C2-C3-C4-C5 -121°; C4-C5-C6-C7 -178°; C6-C7-C8-C9 -178°; C8-C9-C10-C11 -109°; C9-C10-C11-C12 11°, 0.66

## C#CC/C=C/C=C\C=C/CC=C

1: C2-C3-C4-C5 0°; C4-C5-C6-C7 -180°; C6-C7-C8-C9 -179°; C8-C9-C10-C11 -112°; C9-C10-C11-C12 -117°, 0.00
2: C2-C3-C4-C5 1°; C4-C5-C6-C7 -180°; C6-C7-C8-C9 178°; C8-C9-C10-C11 105°; C9-C10-C11-C12 -12°, 0.01
3: C2-C3-C4-C5 0°; C4-C5-C6-C7 -180°; C6-C7-C8-C9 -178°; C8-C9-C10-C11 -109°; C9-C10-C11-C12 121°, 0.50
4: C2-C3-C4-C5 -121°; C4-C5-C6-C7 -179°; C6-C7-C8-C9 178°; C8-C9-C10-C11 113°; C9-C10-C11-C12 116°, 0.76
5: C2-C3-C4-C5 -122°; C4-C5-C6-C7 -178°; C6-C7-C8-C9 176°; C8-C9-C10-C11 107°; C9-C10-C11-C12 -10°, 0.80

## C#CC/C=C/C=C\C=C\CC=C

1: C2-C3-C4-C5 0°; C4-C5-C6-C7 -180°; C6-C7-C8-C9 179°; C8-C9-C10-C11 119°; C9-C10-C11-C12 -121°, 0.00
2: C2-C3-C4-C5 -122°; C4-C5-C6-C7 -179°; C6-C7-C8-C9 179°; C8-C9-C10-C11 117°; C9-C10-C11-C12 116°, 0.26
3: C2-C3-C4-C5 122°; C4-C5-C6-C7 179°; C6-C7-C8-C9 -179°; C8-C9-C10-C11 -10°; C9-C10-C11-C12 117°, 0.35
4: C2-C3-C4-C5 122°; C4-C5-C6-C7 179°; C6-C7-C8-C9 -180°; C8-C9-C10-C11 116°; C9-C10-C11-C12 -11°, 0.40
5: C2-C3-C4-C5 122°; C4-C5-C6-C7 179°; C6-C7-C8-C9 -179°; C8-C9-C10-C11 -119°; C9-C10-C11-C12 121°, 0.78